Molecules relaxed and distorted, calculated positions (Å). Atoms in the order of the SMILES, hydrogens last

**CS(=O)(=O)/C=N/C[C@@H]1CO1**

736.4 kJ/mol higher:
atom x y z
C1 3.098 0.556 0.369
S2 2.073 0.095 1.718
O3 2.229 0.998 2.853
O4 2.200 -1.191 2.034
C5 0.493 -0.028 1.265
N6 -0.047 0.567 0.272
C7 -1.312 0.472 -0.312
C8 -1.620 -0.322 -1.352
C9 -2.857 -0.969 -1.765
O10 -1.660 -1.761 -1.190
H11 2.567 1.592 -0.035
H12 2.678 -0.046 -0.558
H13 3.848 0.585 0.648
H14 -0.424 -0.261 2.076
H15 -1.784 1.574 -0.662
H16 -2.163 0.322 0.546
H17 -1.136 0.036 -2.282
H18 -3.169 -1.345 -2.610
H19 -3.611 -0.933 -0.815

Relaxed:
atom x y z
C1 2.934 0.540 0.267
S2 2.061 0.088 1.726
O3 2.232 1.113 2.712
O4 2.362 -1.274 2.052
C5 0.353 0.125 1.235
N6 0.021 0.593 0.114
C7 -1.397 0.581 -0.218
C8 -1.604 -0.263 -1.440
C9 -2.838 -1.021 -1.620
O10 -1.630 -1.669 -1.208
H11 2.618 1.530 -0.047
H12 2.743 -0.199 -0.504
H13 3.981 0.537 0.561
H14 -0.318 -0.280 1.997
H15 -1.691 1.609 -0.435
H16 -2.011 0.195 0.600
H17 -1.037 0.033 -2.315
H18 -3.171 -1.271 -2.619
H19 -3.607 -0.968 -0.859

**C=C[C@@H](O)N/C=C/CC(C)=O**

Relaxed:
atom x y z
C1 -2.576 1.659 -3.329
C2 -2.733 0.938 -2.224
C3 -1.601 0.393 -1.407
O4 -0.379 0.762 -2.008
N5 -1.739 0.863 -0.047
C6 -0.800 0.430 0.887
C7 -0.020 -0.653 0.787
C8 0.990 -1.012 1.821
C9 2.411 -0.969 1.278
C10 3.510 -1.282 2.259
O11 2.642 -0.695 0.121
H12 -1.591 1.884 -3.710
H13 -3.435 2.026 -3.872
H14 -3.719 0.706 -1.841
H15 -1.684 -0.699 -1.373
H16 0.337 0.432 -1.455
H17 -1.906 1.856 -0.004
H18 -0.742 1.053 1.771
H19 -0.053 -1.282 -0.092
H20 0.833 -2.019 2.222
H21 0.936 -0.338 2.680
H22 3.565 -0.486 3.003
H23 3.296 -2.208 2.792
H24 4.459 -1.359 1.740

658.3 kJ/mol higher:
atom x y z
C1 -2.631 1.709 -3.268
C2 -2.734 0.888 -2.253
C3 -1.494 0.202 -1.662
O4 -0.432 0.823 -2.061
N5 -1.821 0.893 -0.014
C6 -0.851 0.524 0.689
C7 0.061 -0.782 0.814
C8 0.926 -1.057 1.712
C9 2.425 -0.960 1.197
C10 3.421 -1.215 2.352
O11 2.687 -0.699 0.112
H12 -1.549 1.978 -3.798
H13 -3.361 2.036 -3.926
H14 -3.637 0.786 -1.790
H15 -1.751 -0.792 -1.243
H16 0.343 0.509 -1.300
H17 -2.087 1.816 -0.129
H18 -0.812 1.103 1.717
H19 -0.108 -1.355 -0.052
H20 0.769 -2.067 2.161
H21 0.741 -0.417 2.602
H22 3.537 -0.288 2.909
H23 3.361 -2.179 2.678
H24 4.472 -1.540 1.755

**C=C(C)NC(=S)NCC(C)=O**

35.6 kJ/mol higher:
atom x y z
C1 -0.172 -2.478 -0.047
C2 1.048 -2.179 0.210
C3 2.124 -3.129 -0.223
N4 1.567 -1.062 0.884
C5 1.113 0.225 0.975
S6 1.937 1.328 1.917
N7 0.020 0.538 0.267
C8 -0.510 1.868 0.216
C9 -1.728 1.885 -0.680
C10 -2.464 3.191 -0.770
O11 -2.078 0.891 -1.279
H12 -1.042 -1.786 0.365
H13 -0.532 -3.297 -0.563
H14 1.692 -4.014 -0.679
H15 2.719 -3.443 0.636
H16 2.798 -2.650 -0.934
H17 2.462 -1.174 1.331
H18 -0.379 -0.120 -0.387
H19 0.226 2.584 -0.163
H20 -0.781 2.220 1.216
H21 -3.186 3.152 -1.580
H22 -2.986 3.369 0.171
H23 -1.770 4.017 -0.918

Relaxed:
atom x y z
C1 -0.251 -2.414 -0.010
C2 1.048 -2.179 0.210
C3 2.124 -3.129 -0.223
N4 1.567 -1.062 0.884
C5 1.113 0.225 0.975
S6 1.937 1.328 1.917
N7 0.020 0.538 0.267
C8 -0.510 1.868 0.216
C9 -1.728 1.885 -0.680
C10 -2.464 3.191 -0.770
O11 -2.078 0.891 -1.279
H12 -1.042 -1.786 0.365
H13 -0.532 -3.297 -0.563
H14 1.692 -4.014 -0.679
H15 2.719 -3.443 0.636
H16 2.798 -2.650 -0.934
H17 2.462 -1.174 1.331
H18 -0.379 -0.120 -0.387
H19 0.226 2.584 -0.163
H20 -0.781 2.220 1.216
H21 -3.186 3.152 -1.580
H22 -2.986 3.369 0.171
H23 -1.770 4.017 -0.918

**CSCC(=C=O)c1ccncc1**

Relaxed:
atom x y z
C1 0.788 -2.753 -1.432
S2 0.598 -1.191 -2.301
C3 1.556 -0.129 -1.184
C4 0.987 -0.006 0.205
C5 1.641 -0.613 1.183
O6 2.227 -1.148 2.030
C7 -0.242 0.734 0.514
C8 -0.741 0.833 1.817
C9 -1.896 1.559 2.050
N10 -2.590 2.190 1.097
C11 -2.111 2.089 -0.143
C12 -0.962 1.385 -0.486
H13 0.372 -2.687 -0.429
H14 0.233 -3.498 -1.997
H15 1.834 -3.049 -1.385
H16 1.583 0.852 -1.662
H17 2.580 -0.496 -1.143
H18 -0.238 0.354 2.648
H19 -2.287 1.640 3.056
H20 -2.676 2.596 -0.914
H21 -0.658 1.338 -1.521

28.3 kJ/mol higher:
atom x y z
C1 0.788 -2.753 -1.432
S2 0.598 -1.191 -2.301
C3 1.556 -0.129 -1.184
C4 0.987 -0.006 0.205
C5 1.641 -0.613 1.183
O6 2.227 -1.148 2.030
C7 -0.242 0.734 0.514
C8 -0.702 0.794 1.884
C9 -1.896 1.559 2.050
N10 -2.590 2.190 1.097
C11 -2.111 2.089 -0.143
C12 -0.962 1.385 -0.486
H13 0.372 -2.687 -0.429
H14 0.233 -3.498 -1.997
H15 1.834 -3.049 -1.385
H16 1.583 0.852 -1.662
H17 2.580 -0.496 -1.143
H18 -0.238 0.354 2.648
H19 -2.287 1.640 3.056
H20 -2.676 2.596 -0.914
H21 -0.658 1.338 -1.521

**CC(=O)Nc1cccc(-c2ccncc2)c1**

495.5 kJ/mol higher:
atom x y z
C1 3.523 -0.420 -3.168
C2 2.379 -0.559 -2.242
O3 1.773 -1.679 -2.015
N4 2.306 0.705 -1.707
C5 1.091 1.022 -0.782
C6 1.033 2.413 -0.362
C7 -0.120 2.842 0.357
C8 -0.849 1.960 0.918
C9 -0.670 0.480 0.631
C10 -1.600 -0.544 1.254
C11 -2.057 -1.608 0.649
C12 -2.794 -2.583 1.402
N13 -3.363 -2.354 2.578
C14 -3.006 -1.303 3.157
C15 -2.059 -0.329 2.658
C16 0.342 0.055 -0.157
H17 3.191 -0.434 -4.171
H18 4.279 0.221 -2.927
H19 3.942 -1.392 -3.105
H20 2.717 1.397 -1.971
H21 1.630 3.142 -0.825
H22 -0.248 3.831 0.573
H23 -1.676 2.096 1.595
H24 -1.688 -1.781 -0.374
H25 -3.325 -3.397 0.650
H26 -3.259 -1.381 4.184
H27 -1.831 0.520 3.078
H28 0.334 -0.946 -0.352

Relaxed:
atom x y z
C1 3.572 -0.498 -3.169
C2 2.426 -0.525 -2.186
O3 1.798 -1.539 -1.954
N4 2.154 0.691 -1.614
C5 1.109 1.032 -0.738
C6 0.938 2.387 -0.447
C7 -0.066 2.792 0.418
C8 -0.909 1.855 1.001
C9 -0.742 0.500 0.718
C10 -1.631 -0.509 1.331
C11 -2.038 -1.645 0.632
C12 -2.874 -2.562 1.254
N13 -3.327 -2.433 2.505
C14 -2.931 -1.345 3.170
C15 -2.099 -0.370 2.638
C16 0.269 0.087 -0.154
H17 3.167 -0.367 -4.172
H18 4.282 0.302 -2.973
H19 4.081 -1.457 -3.132
H20 2.732 1.457 -1.908
H21 1.592 3.120 -0.902
H22 -0.196 3.843 0.628
H23 -1.710 2.176 1.654
H24 -1.720 -1.810 -0.388
H25 -3.200 -3.446 0.721
H26 -3.294 -1.252 4.186
H27 -1.800 0.473 3.246
H28 0.420 -0.959 -0.365

**C=CCCc1ccc(N)cc1**

Relaxed:
atom x y z
C1 3.282 -2.005 0.247
C2 2.121 -1.480 -0.144
C3 0.845 -2.252 -0.259
C4 -0.258 -1.714 0.668
C5 -0.663 -0.303 0.338
C6 -1.492 -0.034 -0.750
C7 -1.847 1.265 -1.090
C8 -1.376 2.345 -0.341
N9 -1.683 3.659 -0.713
C10 -0.544 2.088 0.748
C11 -0.198 0.783 1.077
H12 3.366 -3.055 0.499
H13 4.176 -1.404 0.323
H14 2.072 -0.424 -0.387
H15 0.481 -2.204 -1.289
H16 1.033 -3.302 -0.028
H17 0.091 -1.763 1.701
H18 -1.128 -2.369 0.590
H19 -1.876 -0.855 -1.343
H20 -2.493 1.444 -1.939
H21 -1.647 4.316 0.048
H22 -2.548 3.747 -1.221
H23 -0.165 2.913 1.338
H24 0.448 0.607 1.929

611.0 kJ/mol higher:
atom x y z
C1 3.307 -1.984 0.286
C2 2.182 -1.474 -0.083
C3 0.845 -2.222 -0.207
C4 -0.298 -1.598 0.667
C5 -0.697 -0.223 0.376
C6 -1.505 -0.140 -0.863
C7 -1.946 1.214 -1.201
C8 -1.484 2.211 -0.395
N9 -1.641 3.656 -0.676
C10 -0.468 1.948 0.628
C11 -0.142 0.854 0.963
H12 3.349 -3.044 0.559
H13 4.241 -1.406 0.242
H14 2.159 -0.459 -0.395
H15 0.341 -2.082 -1.449
H16 0.927 -3.353 -0.057
H17 0.043 -1.676 1.787
H18 -1.084 -2.395 0.629
H19 -1.867 -0.798 -1.316
H20 -2.511 1.617 -1.938
H21 -1.689 4.171 -0.012
H22 -2.585 3.820 -1.101
H23 -0.255 2.929 1.340
H24 0.403 0.660 2.056